**Enthalpies of isomers of C8H14FNO, calculated (gas phase, 298.15 K, machine-learned potential, ±0.9 kJ/mol)**

isomer: ΔH relative to the lowest isomer listed (kJ/mol)
CC(C)(C)CC(=O)/N=C/CF: 0.0
CC(C)(C)CC(=O)/N=C\CF: 3.8